## Geometry (computed, gas phase, Å, at the energy minimum)

23
C10H8N2O3
H 0.3167 -0.8267 -2.5944
N -1.6607 2.2546 1.1341
N -2.9511 0.6829 -1.7142
C -2.7513 1.9016 0.5652
C 0.6281 2.1187 0.9391
H 1.5327 -0.3266 1.4861
O 0.7829 2.5929 2.0189
C 0.9810 -0.4446 -0.6028
C -2.8374 1.2278 -0.6995
C 0.6717 -2.2204 0.9837
H -0.2199 -4.0190 0.2306
C 1.7517 1.7056 0.0032
H -3.6609 2.1368 1.0962
H 2.5681 1.3337 0.6233
O 1.3761 0.8066 -1.0017
C 0.4198 -1.2378 -1.6010
H -0.4474 -3.1287 -2.0750
H 2.0932 2.6050 -0.5065
O -0.5821 1.8974 0.3284
C -0.0072 -2.5198 -1.2986
C 0.1172 -3.0200 -0.0031
C 1.1074 -0.9265 0.6950
H 0.7715 -2.5935 1.9930

Structure: N#C/C=N\OC(=O)COc1ccccc1

16
C5H9NO
H 0.5848 -2.3596 2.2620
H 1.2291 0.8043 0.4670
H -1.0440 1.9991 0.6615
C 0.4314 0.5683 -0.2407
C 0.7816 -1.8703 0.2232
H 1.8201 -3.3489 1.3072
H 1.2985 -2.0986 -0.7034
O -1.8045 3.2600 -1.1583
H -1.9357 3.6004 -2.0455
C -0.5561 1.6844 -0.2593
C -0.2182 -0.7591 0.1688
H -1.0002 -0.9979 -0.5559
N -0.8453 2.2537 -1.3601
H -0.7016 -0.6535 1.1422
C 1.0799 -2.5624 1.3211
H 0.8800 0.4802 -1.2299

Structure: C=CCC/C=N/O